Calculated bond strengths (isolated molecules, 298.15 K, from a machine-learned potential, ±0.5 kcal/mol)

**N#Cc1cccc(CO)n1**

{"bond": "C-C", "radicals_formed": "[C]#N + OCc1ccc[c]n1", "bond_dissociation_enthalpy_kcal_per_mol": 126.5}
{"bond": "C-H", "radicals_formed": "N#Cc1[c]ccc(CO)n1 + [H]", "bond_dissociation_enthalpy_kcal_per_mol": 115.4}
{"bond": "C-H", "radicals_formed": "N#Cc1cc[c]c(CO)n1 + [H]", "bond_dissociation_enthalpy_kcal_per_mol": 113.9}
{"bond": "C-H", "radicals_formed": "N#Cc1c[c]cc(CO)n1 + [H]", "bond_dissociation_enthalpy_kcal_per_mol": 113.1}
{"bond": "O-H", "radicals_formed": "N#Cc1cccc(C[O])n1 + [H]", "bond_dissociation_enthalpy_kcal_per_mol": 106.0}
{"bond": "C-C", "radicals_formed": "N#Cc1ccc[c]n1 + [CH2]O", "bond_dissociation_enthalpy_kcal_per_mol": 98.2}
{"bond": "C-O", "radicals_formed": "[CH2]c1cccc(C#N)n1 + [OH]", "bond_dissociation_enthalpy_kcal_per_mol": 84.1}
{"bond": "C-H", "radicals_formed": "N#Cc1cccc([CH]O)n1 + [H]", "bond_dissociation_enthalpy_kcal_per_mol": 79.0}

**N#Cc1cccc(Cl)n1**

{"bond": "C-C", "radicals_formed": "[C]#N + Clc1ccc[c]n1", "bond_dissociation_enthalpy_kcal_per_mol": 125.7}
{"bond": "C-H", "radicals_formed": "N#Cc1[c]ccc(Cl)n1 + [H]", "bond_dissociation_enthalpy_kcal_per_mol": 115.7}
{"bond": "C-H", "radicals_formed": "N#Cc1cc[c]c(Cl)n1 + [H]", "bond_dissociation_enthalpy_kcal_per_mol": 115.2}
{"bond": "C-H", "radicals_formed": "N#Cc1c[c]cc(Cl)n1 + [H]", "bond_dissociation_enthalpy_kcal_per_mol": 113.5}
{"bond": "C-Cl", "radicals_formed": "N#Cc1ccc[c]n1 + [Cl]", "bond_dissociation_enthalpy_kcal_per_mol": 92.6}